## Reaction enthalpies from bond strengths, calculated (isolated molecules, 298.15 K, bond dissociation enthalpies in kcal/mol, ±0.6 kcal/mol)

C#CCOC(=O)c1cccc(CC)c1 + [H][H] → CC + C#CCOC(=O)c1ccccc1; broken C-C in C#CCOC(=O)c1cccc(CC)c1 102.7, H-H in [H][H] 104.1; formed C-H in CC 101.0, C-H in C#CCOC(=O)c1ccccc1 113.0; ΔH 206.8 - 214.0 = -7.2 kcal/mol